# Calculated vibrations (isolated molecules, harmonic)

## COc1cnc([P@@](C)CCCO)nn1, C8H14N3O2P

Vibrational wavenumbers, cm⁻¹: 39, 47, 76, 90, 126, 154, 164, 178, 195, 210, 221, 235, 262, 311, 351, 380, 390, 431, 489, 507, 561, 636, 644, 669, 685, 718, 747, 800, 848, 880, 904, 912, 922, 959, 1035, 1042, 1053, 1070, 1110, 1118, 1170, 1184, 1194, 1207, 1247, 1289, 1298, 1318, 1324, 1342, 1388, 1410, 1426, 1452, 1459, 1473, 1479, 1480, 1496, 1499, 1508, 1511, 1563, 1617, 2989, 3028, 3036, 3037, 3064, 3079, 3087, 3093, 3124, 3146, 3146, 3181, 3184, 3687
Zero-point energy: 6.161 eV
Entropy at 298.15 K (vibrations below 60 cm^-1 counted as 60): 511.7 J/(mol K)
Rotational constants (GHz): 0.931, 0.402, 0.297

## COc1cnc(S(=O)(=O)c2ccncn2)n1[C@@H](C)N(N)C[C@@H](O)Cl, C12H17ClN6O4S

Vibrational wavenumbers, cm⁻¹: 28, 36, 39, 47, 55, 74, 78, 92, 109, 133, 150, 152, 188, 199, 208, 214, 224, 243, 254, 273, 285, 312, 313, 340, 360, 368, 373, 390, 395, 409, 446, 461, 490, 529, 561, 584, 619, 627, 648, 671, 677, 680, 695, 738, 754, 766, 782, 782, 837, 860, 928, 946, 977, 982, 1004, 1005, 1020, 1052, 1086, 1096, 1112, 1129, 1145, 1169, 1172, 1178, 1188, 1192, 1218, 1224, 1227, 1233, 1246, 1276, 1305, 1306, 1322, 1333, 1347, 1354, 1364, 1386, 1414, 1417, 1422, 1442, 1448, 1467, 1482, 1484, 1485, 1496, 1502, 1510, 1515, 1517, 1600, 1612, 1614, 1674, 2978, 3026, 3036, 3056, 3110, 3113, 3131, 3135, 3156, 3174, 3186, 3202, 3237, 3277, 3456, 3556, 3654
Zero-point energy: 8.596 eV
Entropy at 298.15 K (vibrations below 60 cm^-1 counted as 60): 674.7 J/(mol K)
Rotational constants (GHz): 0.268, 0.169, 0.120

## COc1cnc(S(=O)(=O)c2ccncn2)n1[C@@H](C)N(N)C[C@H](O)Cl, C12H17ClN6O4S

Vibrational wavenumbers, cm⁻¹: 16, 23, 35, 43, 48, 57, 70, 86, 94, 125, 150, 158, 174, 194, 200, 214, 228, 246, 253, 285, 293, 310, 328, 354, 359, 367, 369, 381, 390, 434, 442, 489, 504, 516, 578, 590, 624, 650, 670, 676, 684, 698, 718, 752, 765, 775, 780, 790, 842, 860, 926, 965, 982, 990, 1004, 1020, 1028, 1062, 1070, 1085, 1112, 1116, 1136, 1147, 1174, 1177, 1187, 1188, 1198, 1209, 1224, 1234, 1245, 1278, 1297, 1308, 1313, 1322, 1352, 1365, 1374, 1395, 1415, 1417, 1430, 1437, 1442, 1469, 1482, 1484, 1485, 1498, 1502, 1516, 1525, 1526, 1598, 1614, 1616, 1659, 2955, 3037, 3066, 3112, 3114, 3116, 3132, 3148, 3166, 3176, 3188, 3204, 3235, 3277, 3427, 3528, 3575
Zero-point energy: 8.601 eV
Entropy at 298.15 K (vibrations below 60 cm^-1 counted as 60): 678.6 J/(mol K)
Rotational constants (GHz): 0.362, 0.122, 0.111